## Computed deprotonation enthalpies (isolated molecules, 298.15 K, machine-learned potential, ±0.5 kcal/mol)

### NC(=O)C1CC(S)CO1

ion formed: atom, deprotonation enthalpy (kcal/mol)
NC(=O)C1CC([S-])CO1: S, 342.2
NC(=O)[C-]1CC(S)CO1: C, 374.1

### CP(C)NC(=O)NC=O

CP(C)NC(=O)[N-]C=O: N, 340.8
CP(C)[N-]C(=O)NC=O: N, 340.9

### CC(=O)CC(=O)F

CC(=O)[CH-]C(=O)F: C, 331.2
[CH2-]C(=O)CC(=O)F: C, 355.1

### C=CCCC(N)(O)C=O

C=CCCC(N)([O-])C=O: O, 356.6
C=CCCC([NH-])(O)C=O: N, 369.8